## Reaction thermochemistry (calculated, gas phase, 298.15 K, machine-learned potential, ±3 kJ/mol)

reaction: type, heat of reaction (kJ/mol)
O=[N+]([O-])C1CCS(=O)C1 + O ⇌ O=[N+]([O-])C1CCSC1 + OO: reverse of the oxidation of the sulfur atom with hydrogen peroxide, 216